Computed effects of one substituent (isolated molecules, 298.15 K, ±2 kJ/mol)

**Bond dissociation enthalpy**

substituent	molecule	product	bond dissociation enthalpy (kJ/mol)
cyclopropyl	O=S(=O)(NCC1CC1)c1cccc(Cl)c1	O=S(=O)(NCC1CC1)c1c[c]cc(Cl)c1 + [H]	473.9
H	CNS(=O)(=O)c1cccc(Cl)c1	CNS(=O)(=O)c1c[c]cc(Cl)c1 + [H]	474.1
vinyl	C=CCNS(=O)(=O)c1cccc(Cl)c1	C=CCNS(=O)(=O)c1c[c]cc(Cl)c1 + [H]	474.3
formyl	O=CCNS(=O)(=O)c1cccc(Cl)c1	O=CCNS(=O)(=O)c1c[c]cc(Cl)c1 + [H]	472.0
trifluoromethyl	O=S(=O)(NCC(F)(F)F)c1cccc(Cl)c1	O=S(=O)(NCC(F)(F)F)c1c[c]cc(Cl)c1 + [H]	474.8
ethyl	CCCNS(=O)(=O)c1cccc(Cl)c1	CCCNS(=O)(=O)c1c[c]cc(Cl)c1 + [H]	474.0
methylthio	CSCNS(=O)(=O)c1cccc(Cl)c1	CSCNS(=O)(=O)c1c[c]cc(Cl)c1 + [H]	474.4
acetoxy	CC(=O)OCNS(=O)(=O)c1cccc(Cl)c1	CC(=O)OCNS(=O)(=O)c1c[c]cc(Cl)c1 + [H]	474.9
hydroxymethyl	O=S(=O)(NCCO)c1cccc(Cl)c1	O=S(=O)(NCCO)c1c[c]cc(Cl)c1 + [H]	474.1
tert-butyl	CC(C)(C)CNS(=O)(=O)c1cccc(Cl)c1	CC(C)(C)CNS(=O)(=O)c1c[c]cc(Cl)c1 + [H]	473.9
cyano	N#CCNS(=O)(=O)c1cccc(Cl)c1	N#CCNS(=O)(=O)c1c[c]cc(Cl)c1 + [H]	475.1
fluoro	O=S(=O)(NCF)c1cccc(Cl)c1	O=S(=O)(NCF)c1c[c]cc(Cl)c1 + [H]	474.8
isopropyl	CC(C)CNS(=O)(=O)c1cccc(Cl)c1	CC(C)CNS(=O)(=O)c1c[c]cc(Cl)c1 + [H]	474.1
ethynyl	C#CCNS(=O)(=O)c1cccc(Cl)c1	C#CCNS(=O)(=O)c1c[c]cc(Cl)c1 + [H]	474.1
carboxy	O=C(O)CNS(=O)(=O)c1cccc(Cl)c1	O=C(O)CNS(=O)(=O)c1c[c]cc(Cl)c1 + [H]	468.8
aminomethyl	NCCNS(=O)(=O)c1cccc(Cl)c1	NCCNS(=O)(=O)c1c[c]cc(Cl)c1 + [H]	473.8
hydroxy	O=S(=O)(NCO)c1cccc(Cl)c1	O=S(=O)(NCO)c1c[c]cc(Cl)c1 + [H]	474.9
mercapto	O=S(=O)(NCS)c1cccc(Cl)c1	O=S(=O)(NCS)c1c[c]cc(Cl)c1 + [H]	474.7
bromo	O=S(=O)(NCBr)c1cccc(Cl)c1	O=S(=O)(NCBr)c1c[c]cc(Cl)c1 + [H]	474.9
chloro	O=S(=O)(NCCl)c1cccc(Cl)c1	O=S(=O)(NCCl)c1c[c]cc(Cl)c1 + [H]	474.8
acetamido	CC(=O)NCNS(=O)(=O)c1cccc(Cl)c1	CC(=O)NCNS(=O)(=O)c1c[c]cc(Cl)c1 + [H]	475.0
methoxy	COCNS(=O)(=O)c1cccc(Cl)c1	COCNS(=O)(=O)c1c[c]cc(Cl)c1 + [H]	474.2
phenyl	O=S(=O)(NCc1ccccc1)c1cccc(Cl)c1	O=S(=O)(NCc1ccccc1)c1c[c]cc(Cl)c1 + [H]	473.8
carbamoyl	NC(=O)CNS(=O)(=O)c1cccc(Cl)c1	NC(=O)CNS(=O)(=O)c1c[c]cc(Cl)c1 + [H]	472.0
methoxycarbonyl	COC(=O)CNS(=O)(=O)c1cccc(Cl)c1	COC(=O)CNS(=O)(=O)c1c[c]cc(Cl)c1 + [H]	465.4
dimethylamino	CN(C)CNS(=O)(=O)c1cccc(Cl)c1	CN(C)CNS(=O)(=O)c1c[c]cc(Cl)c1 + [H]	473.9
acetyl	CC(=O)CNS(=O)(=O)c1cccc(Cl)c1	CC(=O)CNS(=O)(=O)c1c[c]cc(Cl)c1 + [H]	474.7
amino	NCNS(=O)(=O)c1cccc(Cl)c1	NCNS(=O)(=O)c1c[c]cc(Cl)c1 + [H]	474.3
nitro	O=[N+]([O-])CNS(=O)(=O)c1cccc(Cl)c1	O=[N+]([O-])CNS(=O)(=O)c1c[c]cc(Cl)c1 + [H]	475.8
methylsulfonyl	CS(=O)(=O)CNS(=O)(=O)c1cccc(Cl)c1	CS(=O)(=O)CNS(=O)(=O)c1c[c]cc(Cl)c1 + [H]	475.3
methyl	CCNS(=O)(=O)c1cccc(Cl)c1	CCNS(=O)(=O)c1c[c]cc(Cl)c1 + [H]	474.1

substituent	molecule	product	bond dissociation enthalpy (kJ/mol)
mercapto	NC(=O)c1cccc(OCS)c1	NC(=O)c1[c]c(OCS)ccc1 + [H]	463.6
dimethylamino	CN(C)COc1cccc(C(N)=O)c1	CN(C)COc1[c]c(C(N)=O)ccc1 + [H]	466.3
methylthio	CSCOc1cccc(C(N)=O)c1	CSCOc1[c]c(C(N)=O)ccc1 + [H]	457.9
ethynyl	C#CCOc1cccc(C(N)=O)c1	C#CCOc1[c]c(C(N)=O)ccc1 + [H]	464.3
trifluoromethyl	NC(=O)c1cccc(OCC(F)(F)F)c1	NC(=O)c1[c]c(OCC(F)(F)F)ccc1 + [H]	470.3
benzyl	NC(=O)c1cccc(OCCc2ccccc2)c1	NC(=O)c1[c]c(OCCc2ccccc2)ccc1 + [H]	464.4
amino	NCOc1cccc(C(N)=O)c1	NCOc1[c]c(C(N)=O)ccc1 + [H]	467.1
carbamoyl	NC(=O)COc1cccc(C(N)=O)c1	NC(=O)COc1[c]c(C(N)=O)ccc1 + [H]	462.0
methoxy	COCOc1cccc(C(N)=O)c1	COCOc1[c]c(C(N)=O)ccc1 + [H]	465.1
isopropyl	CC(C)COc1cccc(C(N)=O)c1	CC(C)COc1[c]c(C(N)=O)ccc1 + [H]	467.9
acetamido	CC(=O)NCOc1cccc(C(N)=O)c1	CC(=O)NCOc1[c]c(C(N)=O)ccc1 + [H]	462.0
hydroxy	NC(=O)c1cccc(OCO)c1	NC(=O)c1[c]c(OCO)ccc1 + [H]	466.0
tert-butyl	CC(C)(C)COc1cccc(C(N)=O)c1	CC(C)(C)COc1[c]c(C(N)=O)ccc1 + [H]	467.8
phenyl	NC(=O)c1cccc(OCc2ccccc2)c1	NC(=O)c1[c]c(OCc2ccccc2)ccc1 + [H]	460.3
vinyl	C=CCOc1cccc(C(N)=O)c1	C=CCOc1[c]c(C(N)=O)ccc1 + [H]	465.6
formyl	NC(=O)c1cccc(OCC=O)c1	NC(=O)c1[c]c(OCC=O)ccc1 + [H]	463.6
acetoxy	CC(=O)OCOc1cccc(C(N)=O)c1	CC(=O)OCOc1[c]c(C(N)=O)ccc1 + [H]	456.9
cyclopropyl	NC(=O)c1cccc(OCC2CC2)c1	NC(=O)c1[c]c(OCC2CC2)ccc1 + [H]	467.7
acetyl	CC(=O)COc1cccc(C(N)=O)c1	CC(=O)COc1[c]c(C(N)=O)ccc1 + [H]	461.8
ethyl	CCCOc1cccc(C(N)=O)c1	CCCOc1[c]c(C(N)=O)ccc1 + [H]	467.9
methylsulfonyl	CS(=O)(=O)COc1cccc(C(N)=O)c1	CS(=O)(=O)COc1[c]c(C(N)=O)ccc1 + [H]	462.8
bromo	NC(=O)c1cccc(OCBr)c1	NC(=O)c1[c]c(OCBr)ccc1 + [H]	463.7
fluoro	NC(=O)c1cccc(OCF)c1	NC(=O)c1[c]c(OCF)ccc1 + [H]	468.3
hydroxymethyl	NC(=O)c1cccc(OCCO)c1	NC(=O)c1[c]c(OCCO)ccc1 + [H]	468.6
aminomethyl	NCCOc1cccc(C(N)=O)c1	NCCOc1[c]c(C(N)=O)ccc1 + [H]	468.0
chloro	NC(=O)c1cccc(OCCl)c1	NC(=O)c1[c]c(OCCl)ccc1 + [H]	465.4
carboxy	NC(=O)c1cccc(OCC(=O)O)c1	NC(=O)c1[c]c(OCC(=O)O)ccc1 + [H]	467.4
methyl	CCOc1cccc(C(N)=O)c1	CCOc1[c]c(C(N)=O)ccc1 + [H]	467.9
H	COc1cccc(C(N)=O)c1	COc1[c]c(C(N)=O)ccc1 + [H]	468.3
nitro	NC(=O)c1cccc(OC[N+](=O)[O-])c1	NC(=O)c1[c]c(OC[N+](=O)[O-])ccc1 + [H]	466.7
methoxycarbonyl	COC(=O)COc1cccc(C(N)=O)c1	COC(=O)COc1[c]c(C(N)=O)ccc1 + [H]	461.8
cyano	N#CCOc1cccc(C(N)=O)c1	N#CCOc1[c]c(C(N)=O)ccc1 + [H]	463.0

**Deprotonation enthalpy**

substituent	molecule	product	deprotonation enthalpy (kJ/mol)
dimethylamino	C#CCC(=O)CN(C)C	C#CCC(=O)[CH-]N(C)C	1506.5
acetyl	C#CCC(=O)CC(C)=O	C#CCC(=O)[CH-]C(C)=O	1411.0
aminomethyl	C#CCC(=O)CCN	C#CCC(=O)[CH-]CN	1503.4
vinyl	C#CCC(=O)CC=C	C#CCC(=O)[CH-]C=C	1454.0
dimethoxyphosphoryloxy	C#CCC(=O)COP(=O)(OC)OC	C#CCC(=O)[CH-]OP(=O)(OC)OC	1461.6
cyano	C#CCC(=O)CC#N	C#CCC(=O)[CH-]C#N	1396.2
methylsulfonyl	C#CCC(=O)CS(C)(=O)=O	C#CCC(=O)[CH-]S(C)(=O)=O	1405.6
ethynyl	C#CCC(=O)CC#C	C#C[CH-]C(=O)CC#C	1444.9
carboxy	C#CCC(=O)CC(=O)O	C#CCC(=O)[CH-]C(=O)O	1372.2
methoxy	C#CCC(=O)COC	C#CCC(=O)[CH-]OC	1504.7
H	C#CCC(C)=O ((2-oxopropyl)acetylene)	C#CCC([CH2-])=O	1518.5
nitroamino	C#CCC(=O)CN[N+](=O)[O-]	C#CCC(=O)[CH-]N[N+](=O)[O-]	1416.4
ethyl	C#CCC(=O)CCC	C#CCC(=O)[CH-]CC	1510.4
nitro	C#CCC(=O)C[N+](=O)[O-]	C#CCC(=O)[CH-][N+](=O)[O-]	1370.1
methoxycarbonyl	C#CCC(=O)CC(=O)OC	C#CCC(=O)[CH-]C(=O)OC	1418.2
benzyl	C#CCC(=O)CCc1ccccc1	C#CCC(=O)[CH-]Cc1ccccc1	1487.1
bromo	C#CCC(=O)CBr	C#CCC(=O)[CH-]Br	1478.3
tert-butyl	C#CCC(=O)CC(C)(C)C	C#CCC(=O)[CH-]C(C)(C)C	1497.8
cyclopropyl	C#CCC(=O)CC1CC1	C#CCC(=O)[CH-]C1CC1	1503.2
acetamido	C#CCC(=O)CNC(C)=O	C#CCC(=O)[CH-]NC(C)=O	1456.0
hydroxymethyl	C#CCC(=O)CCO	C#CCC(=O)[CH-]CO	1476.9
mercapto	C#CCC(=O)CS	C#CCC(=O)[CH-]S	1466.7
chloro	C#CCC(=O)CCl	C#CCC(=O)[CH-]Cl	1473.2
fluoro	C#CCC(=O)CF	C#CCC(=O)[CH-]F	1498.2
formyl	C#CCC(=O)CC=O	C#CCC(=O)[CH-]C=O	1397.3
carbamoyl	C#CCC(=O)CC(N)=O	C#CCC(=O)[CH-]C(N)=O	1405.8
methyl	C#CCC(=O)CC	C#CCC(=O)[CH-]C	1516.5
isopropyl	C#CCC(=O)CC(C)C	C#CCC(=O)[CH-]C(C)C	1506.3
acetoxy	C#CCC(=O)COC(C)=O	C#CCC(=O)[CH-]OC(C)=O	1475.4
hydroxy	C#CCC(=O)CO	C#CCC(=O)[CH-]O	1492.4
methylthio	C#CCC(=O)CSC	C#CCC(=O)[CH-]SC	1471.9
phenyl	C#CCC(=O)Cc1ccccc1	C#CCC(=O)[CH-]c1ccccc1	1449.3
trifluoromethyl	C#CCC(=O)CC(F)(F)F	C#CCC(=O)[CH-]C(F)(F)F	1442.3
amino	C#CCC(=O)CN	C#CCC(=O)[CH-]N	1504.0